Computed bond dissociation enthalpies (isolated molecules, 298.15 K, ±2 kJ/mol):

OC=Cc1ccc(F)cc1

{"bond": "O-H", "radicals_formed": "[O]C=Cc1ccc(F)cc1 + [H]", "bond_dissociation_enthalpy_kj_per_mol": 321}
{"bond": "C-H", "radicals_formed": "OC=[C]c1ccc(F)cc1 + [H]", "bond_dissociation_enthalpy_kj_per_mol": 442}
{"bond": "C-O", "radicals_formed": "[OH] + [CH]=Cc1ccc(F)cc1", "bond_dissociation_enthalpy_kj_per_mol": 456}
{"bond": "C-H", "radicals_formed": "O[C]=Cc1ccc(F)cc1 + [H]", "bond_dissociation_enthalpy_kj_per_mol": 457}
{"bond": "C-H", "radicals_formed": "OC=Cc1[c]cc(F)cc1 + [H]", "bond_dissociation_enthalpy_kj_per_mol": 458}
{"bond": "C-H", "radicals_formed": "OC=Cc1c[c]c(F)cc1 + [H]", "bond_dissociation_enthalpy_kj_per_mol": 481}
{"bond": "C-C", "radicals_formed": "[CH]=CO + Fc1cc[c]cc1", "bond_dissociation_enthalpy_kj_per_mol": 494}
{"bond": "C-F", "radicals_formed": "OC=Cc1cc[c]cc1 + [F]", "bond_dissociation_enthalpy_kj_per_mol": 529}

OC=Cc1cccs1

{"bond": "O-H", "radicals_formed": "[O]C=Cc1cccs1 + [H]", "bond_dissociation_enthalpy_kj_per_mol": 306}
{"bond": "C-H", "radicals_formed": "OC=[C]c1cccs1 + [H]", "bond_dissociation_enthalpy_kj_per_mol": 433}
{"bond": "C-O", "radicals_formed": "[OH] + [CH]=Cc1cccs1", "bond_dissociation_enthalpy_kj_per_mol": 460}
{"bond": "C-H", "radicals_formed": "O[C]=Cc1cccs1 + [H]", "bond_dissociation_enthalpy_kj_per_mol": 461}
{"bond": "C-H", "radicals_formed": "OC=Cc1[c]ccs1 + [H]", "bond_dissociation_enthalpy_kj_per_mol": 472}
{"bond": "C-H", "radicals_formed": "OC=Cc1c[c]cs1 + [H]", "bond_dissociation_enthalpy_kj_per_mol": 483}
{"bond": "C-H", "radicals_formed": "OC=Cc1cc[c]s1 + [H]", "bond_dissociation_enthalpy_kj_per_mol": 492}
{"bond": "C-C", "radicals_formed": "[CH]=CO + [c]1cccs1", "bond_dissociation_enthalpy_kj_per_mol": 517}

OCC=CC(F)(F)F

{"bond": "C-H", "radicals_formed": "O[CH]C=CC(F)(F)F + [H]", "bond_dissociation_enthalpy_kj_per_mol": 334}
{"bond": "C-O", "radicals_formed": "[OH] + [CH2]C=CC(F)(F)F", "bond_dissociation_enthalpy_kj_per_mol": 334}
{"bond": "C-C", "radicals_formed": "[CH2]O + [CH]=CC(F)(F)F", "bond_dissociation_enthalpy_kj_per_mol": 418}
{"bond": "O-H", "radicals_formed": "[O]CC=CC(F)(F)F + [H]", "bond_dissociation_enthalpy_kj_per_mol": 442}
{"bond": "C-C", "radicals_formed": "[CH]=CCO + F[C](F)F", "bond_dissociation_enthalpy_kj_per_mol": 460}
{"bond": "C-H", "radicals_formed": "OC[C]=CC(F)(F)F + [H]", "bond_dissociation_enthalpy_kj_per_mol": 465}
{"bond": "C-H", "radicals_formed": "OCC=[C]C(F)(F)F + [H]", "bond_dissociation_enthalpy_kj_per_mol": 479}
{"bond": "C-F", "radicals_formed": "OCC=C[C](F)F + [F]", "bond_dissociation_enthalpy_kj_per_mol": 488}

OCC=COC(F)(F)F

{"bond": "C-O", "radicals_formed": "[OH] + [CH2]C=COC(F)(F)F", "bond_dissociation_enthalpy_kj_per_mol": 327}
{"bond": "C-H", "radicals_formed": "O[CH]C=COC(F)(F)F + [H]", "bond_dissociation_enthalpy_kj_per_mol": 329}
{"bond": "C-O", "radicals_formed": "[O]C=CCO + F[C](F)F", "bond_dissociation_enthalpy_kj_per_mol": 331}
{"bond": "C-C", "radicals_formed": "[CH2]O + [CH]=COC(F)(F)F", "bond_dissociation_enthalpy_kj_per_mol": 421}
{"bond": "O-H", "radicals_formed": "[O]CC=COC(F)(F)F + [H]", "bond_dissociation_enthalpy_kj_per_mol": 443}
{"bond": "C-O", "radicals_formed": "[CH]=CCO + [O]C(F)(F)F", "bond_dissociation_enthalpy_kj_per_mol": 458}
{"bond": "C-H", "radicals_formed": "OC[C]=COC(F)(F)F + [H]", "bond_dissociation_enthalpy_kj_per_mol": 473}
{"bond": "C-H", "radicals_formed": "OCC=[C]OC(F)(F)F + [H]", "bond_dissociation_enthalpy_kj_per_mol": 475}
{"bond": "C-F", "radicals_formed": "OCC=CO[C](F)F + [F]", "bond_dissociation_enthalpy_kj_per_mol": 535}

OCC=C[SiH3]

{"bond": "C-O", "radicals_formed": "[OH] + [CH2]C=C[SiH3]", "bond_dissociation_enthalpy_kj_per_mol": 330}
{"bond": "C-H", "radicals_formed": "O[CH]C=C[SiH3] + [H]", "bond_dissociation_enthalpy_kj_per_mol": 332}
{"bond": "Si-H", "radicals_formed": "OCC=C[SiH2] + [H]", "bond_dissociation_enthalpy_kj_per_mol": 378}
{"bond": "C-C", "radicals_formed": "[CH2]O + [CH]=C[SiH3]", "bond_dissociation_enthalpy_kj_per_mol": 398}
{"bond": "C-Si", "radicals_formed": "[CH]=CCO + [SiH3]", "bond_dissociation_enthalpy_kj_per_mol": 408}
{"bond": "C-H", "radicals_formed": "OCC=[C][SiH3] + [H]", "bond_dissociation_enthalpy_kj_per_mol": 434}
{"bond": "O-H", "radicals_formed": "[O]CC=C[SiH3] + [H]", "bond_dissociation_enthalpy_kj_per_mol": 441}
{"bond": "C-H", "radicals_formed": "OC[C]=C[SiH3] + [H]", "bond_dissociation_enthalpy_kj_per_mol": 447}

OCC=Cc1ccccc1

{"bond": "C-O", "radicals_formed": "[OH] + [CH2]C=Cc1ccccc1", "bond_dissociation_enthalpy_kj_per_mol": 313}
{"bond": "C-H", "radicals_formed": "O[CH]C=Cc1ccccc1 + [H]", "bond_dissociation_enthalpy_kj_per_mol": 319}
{"bond": "C-C", "radicals_formed": "[CH2]O + [CH]=Cc1ccccc1", "bond_dissociation_enthalpy_kj_per_mol": 409}
{"bond": "C-H", "radicals_formed": "OCC=[C]c1ccccc1 + [H]", "bond_dissociation_enthalpy_kj_per_mol": 436}
{"bond": "O-H", "radicals_formed": "[O]CC=Cc1ccccc1 + [H]", "bond_dissociation_enthalpy_kj_per_mol": 442}
{"bond": "C-H", "radicals_formed": "OC[C]=Cc1ccccc1 + [H]", "bond_dissociation_enthalpy_kj_per_mol": 458}
{"bond": "C-H", "radicals_formed": "OCC=Cc1[c]cccc1 + [H]", "bond_dissociation_enthalpy_kj_per_mol": 469}
{"bond": "C-H", "radicals_formed": "OCC=Cc1c[c]ccc1 + [H]", "bond_dissociation_enthalpy_kj_per_mol": 471}
{"bond": "C-H", "radicals_formed": "OCC=Cc1cc[c]cc1 + [H]", "bond_dissociation_enthalpy_kj_per_mol": 473}
{"bond": "C-C", "radicals_formed": "[CH]=CCO + [c]1ccccc1", "bond_dissociation_enthalpy_kj_per_mol": 488}

OCC=Cc1ccco1

{"bond": "C-O", "radicals_formed": "[OH] + [CH2]C=Cc1ccco1", "bond_dissociation_enthalpy_kj_per_mol": 307}
{"bond": "C-H", "radicals_formed": "O[CH]C=Cc1ccco1 + [H]", "bond_dissociation_enthalpy_kj_per_mol": 313}
{"bond": "C-C", "radicals_formed": "[CH2]O + [CH]=Cc1ccco1", "bond_dissociation_enthalpy_kj_per_mol": 417}
{"bond": "C-H", "radicals_formed": "OCC=[C]c1ccco1 + [H]", "bond_dissociation_enthalpy_kj_per_mol": 439}
{"bond": "O-H", "radicals_formed": "[O]CC=Cc1ccco1 + [H]", "bond_dissociation_enthalpy_kj_per_mol": 439}
{"bond": "C-H", "radicals_formed": "OC[C]=Cc1ccco1 + [H]", "bond_dissociation_enthalpy_kj_per_mol": 461}
{"bond": "C-H", "radicals_formed": "OCC=Cc1cc[c]o1 + [H]", "bond_dissociation_enthalpy_kj_per_mol": 502}
{"bond": "C-H", "radicals_formed": "OCC=Cc1c[c]co1 + [H]", "bond_dissociation_enthalpy_kj_per_mol": 502}
{"bond": "C-H", "radicals_formed": "OCC=Cc1[c]cco1 + [H]", "bond_dissociation_enthalpy_kj_per_mol": 503}
{"bond": "C-C", "radicals_formed": "[CH]=CCO + [c]1ccco1", "bond_dissociation_enthalpy_kj_per_mol": 531}

OCC=Cc1ccncc1

{"bond": "C-O", "radicals_formed": "[OH] + [CH2]C=Cc1ccncc1", "bond_dissociation_enthalpy_kj_per_mol": 313}
{"bond": "C-H", "radicals_formed": "O[CH]C=Cc1ccncc1 + [H]", "bond_dissociation_enthalpy_kj_per_mol": 316}
{"bond": "C-C", "radicals_formed": "[CH2]O + [CH]=Cc1ccncc1", "bond_dissociation_enthalpy_kj_per_mol": 409}
{"bond": "C-H", "radicals_formed": "OCC=[C]c1ccncc1 + [H]", "bond_dissociation_enthalpy_kj_per_mol": 438}
{"bond": "O-H", "radicals_formed": "[O]CC=Cc1ccncc1 + [H]", "bond_dissociation_enthalpy_kj_per_mol": 443}
{"bond": "C-H", "radicals_formed": "OCC=Cc1c[c]ncc1 + [H]", "bond_dissociation_enthalpy_kj_per_mol": 449}
{"bond": "C-H", "radicals_formed": "OC[C]=Cc1ccncc1 + [H]", "bond_dissociation_enthalpy_kj_per_mol": 457}
{"bond": "C-H", "radicals_formed": "OCC=Cc1[c]cncc1 + [H]", "bond_dissociation_enthalpy_kj_per_mol": 472}
{"bond": "C-C", "radicals_formed": "[CH]=CCO + [c]1ccncc1", "bond_dissociation_enthalpy_kj_per_mol": 486}